Electron affinities of radicals, computed (isolated molecules, 298.15 K, from a machine-learned potential, ±0.5 kcal/mol)

radical                       anion                          electron affinity (kcal/mol)
CC(C)N([O])C(=O)O             CC(C)N([O-])C(=O)O             46.0
COC(=O)CC(O)[CH]C(N)=O        COC(=O)CC(O)[CH-]C(N)=O        46.7
CSC1CCCC1[O]                  CSC1CCCC1[O-]                  51.3
[CH2]C(=O)Nc1nccc(OC(C)=O)n1  [CH2-]C(=O)Nc1nccc(OC(C)=O)n1  51.7
COC(=O)[CH]C(O)CC(N)=O        COC(=O)[CH-]C(O)CC(N)=O        55.3
[CH2]C(=O)c1cc(C=O)oc1C=C     C=Cc1oc(C=O)cc1C([CH2-])=O     57.4
C=CC([NH])(C#N)CS(C)(=O)=O    C=CC([NH-])(C#N)CS(C)(=O)=O    59.7
[CH2]S(=O)(=O)CC(N)(C#N)C=C   C=CC(N)(C#N)CS([CH2-])(=O)=O   64.3
C=CC(N)(C#N)[CH]S(C)(=O)=O    C=CC(N)(C#N)[CH-]S(C)(=O)=O    64.9
[CH2]C(=O)Oc1ccnc(NC(C)=O)n1  [CH2-]C(=O)Oc1ccnc(NC(C)=O)n1  65.4
CC(C)N(O)C([O])=O             CC(C)N(O)C(=O)[O-]             68.4
COC(=O)CC([O])CC(N)=O         COC(=O)CC([O-])CC(N)=O         71.4
COC(=O)CC(O)CC([NH])=O        COC(=O)CC(O)CC([NH-])=O        77.8
CC(=O)[N]c1nccc(OC(C)=O)n1    CC(=O)[N-]c1nccc(OC(C)=O)n1    79.0
C=Cc1ccc2ccc(C([O])=O)nc2c1   C=Cc1ccc2ccc(C(=O)[O-])nc2c1   84.6